A relaxed molecule, calculated positions (Å). Atoms in the order of the SMILES, hydrogens last

# C=C(F)CO/C=C\c1ccc(N)cc1

Bonds of each atom but hydrogen, with their lengths:
C1: C2 1.322, H15 1.079, H16 1.078
C2: C1 1.322, F3 1.349, C4 1.497
F3: C2 1.349
C4: C2 1.497, O5 1.410, H17 1.094, H18 1.089
O5: C4 1.410, C6 1.366
C6: O5 1.366, C7 1.337, H19 1.084
C7: C6 1.337, C8 1.460, H20 1.083
C8: C7 1.460, C9 1.401, C14 1.401
C9: C8 1.401, C10 1.386, H21 1.078
C10: C9 1.386, C11 1.396, H22 1.082
C11: C10 1.396, N12 1.397, C13 1.396
N12: C11 1.397, H23 1.006, H24 1.006
C13: C11 1.396, C14 1.385, H25 1.083
C14: C8 1.401, C13 1.385, H26 1.083

atom x y z
C1 1.403 0.763 -2.986
C2 2.613 1.058 -2.543
F3 3.596 1.428 -3.390
C4 3.113 1.046 -1.132
O5 2.093 0.724 -0.214
C6 1.265 1.768 0.088
C7 0.036 1.616 0.593
C8 -0.710 0.391 0.866
C9 -0.177 -0.901 0.768
C10 -0.955 -2.018 1.031
C11 -2.294 -1.891 1.405
N12 -3.088 -3.022 1.609
C13 -2.835 -0.609 1.511
C14 -2.053 0.504 1.249
H15 1.178 0.814 -4.040
H16 0.641 0.469 -2.283
H17 3.559 2.018 -0.900
H18 3.888 0.288 -1.027
H19 1.681 2.753 -0.092
H20 -0.477 2.544 0.811
H21 0.857 -1.032 0.491
H22 -0.519 -3.005 0.947
H23 -3.879 -2.866 2.211
H24 -2.574 -3.841 1.888
H25 -3.872 -0.487 1.798
H26 -2.494 1.489 1.341